Calculated bond dissociation enthalpy by substituent (gas phase, 298.15 K, from a machine-learned potential, ±2 kJ/mol)

substituent: molecule, product, bond dissociation enthalpy (kJ/mol)
- benzyl: C#CCOC(=O)C(O)Cc1ccccc1, C#C[CH]OC(=O)C(O)Cc1ccccc1 + [H], 367
- hydroxy: C#CCOC(=O)C(O)O, C#C[CH]OC(=O)C(O)O + [H], 368
- methoxycarbonyl: C#CCOC(=O)C(O)C(=O)OC, C#C[CH]OC(=O)C(O)C(=O)OC + [H], 368
- ethyl: C#CCOC(=O)C(O)CC, C#C[CH]OC(=O)C(O)CC + [H], 368
- cyclopropyl: C#CCOC(=O)C(O)C1CC1, C#C[CH]OC(=O)C(O)C1CC1 + [H], 368
- amino: C#CCOC(=O)C(N)O, C#C[CH]OC(=O)C(N)O + [H], 368
- acetamido: C#CCOC(=O)C(O)NC(C)=O, C#C[CH]OC(=O)C(O)NC(C)=O + [H], 368
- vinyl: C#CCOC(=O)C(O)C=C, C#C[CH]OC(=O)C(O)C=C + [H], 369
- aminomethyl: C#CCOC(=O)C(O)CN, C#C[CH]OC(=O)C(O)CN + [H], 369
- tert-butyl: C#CCOC(=O)C(O)C(C)(C)C, C#C[CH]OC(=O)C(O)C(C)(C)C + [H], 369
- ethynyl: C#CCOC(=O)C(O)C#C, C#C[CH]OC(=O)C(O)C#C + [H], 369
- chloro: C#CCOC(=O)C(O)Cl, C#C[CH]OC(=O)C(O)Cl + [H], 370
- acetoxy: C#CCOC(=O)C(O)OC(C)=O, C#C[CH]OC(=O)C(O)OC(C)=O + [H], 370
- carbamoyl: C#CCOC(=O)C(O)C(N)=O, C#C[CH]OC(=O)C(O)C(N)=O + [H], 370
- methylthio: C#CCOC(=O)C(O)SC, C#C[CH]OC(=O)C(O)SC + [H], 370
- fluoro: C#CCOC(=O)C(O)F, C#C[CH]OC(=O)C(O)F + [H], 370
- trifluoromethyl: C#CCOC(=O)C(O)C(F)(F)F, C#C[CH]OC(=O)C(O)C(F)(F)F + [H], 371
- cyano: C#CCOC(=O)C(O)C#N, C#C[CH]OC(=O)C(O)C#N + [H], 372
- methylsulfonyl: C#CCOC(=O)C(O)S(C)(=O)=O, C#C[CH]OC(=O)C(O)S(C)(=O)=O + [H], 372
- carboxy: C#CCOC(=O)C(O)C(=O)O, C#C[CH]OC(=O)C(O)C(=O)O + [H], 373

- H: O=CCCCO, [CH]=O + [CH2]CCO, 354
- carboxymethyl: O=C(O)CC(=O)CCCO, O=[C]CC(=O)O + [CH2]CCO, 364
- chloro: O=C(Cl)CCCO, O=[C]Cl + [CH2]CCO, 370
- carboxy: O=C(O)C(=O)CCCO, O=[C]C(=O)O + [CH2]CCO, 377
- methoxy: COC(=O)CCCO, CO[C]=O + [CH2]CCO, 399
- fluoro: O=C(F)CCCO, O=[C]F + [CH2]CCO, 410